Proton affinities, computed (gas phase, 298.15 K, machine-learned potential, ±2 kJ/mol)

**C#CC1CCC(C)NC1**

ion formed,atom,proton affinity (kJ/mol)
C#CC1CCC(C)[NH2+]C1,N,961

**NCn1cccc1**

ion formed,atom,proton affinity (kJ/mol)
[NH3+]Cn1cccc1,N,884

**CC(C)(C)N1CC(Cc2ccccc2)CC1=O**

ion formed,atom,proton affinity (kJ/mol)
CC(C)(C)N1CC(Cc2ccccc2)CC1=[OH+],O,942

**CSc1cn[nH]c1C(F)OC1(CCO)COC(Cl)C1**

ion formed,atom,proton affinity (kJ/mol)
CSc1c[nH+][nH]c1C(F)OC1(CCO)COC(Cl)C1,N,933
CSc1cn[nH]c1C(F)OC1(CC[OH2+])COC(Cl)C1,O,864
C[SH+]c1cn[nH]c1C(F)OC1(CCO)COC(Cl)C1,S,857
CSc1cn[nH]c1C(F)OC1(CCO)C[OH+]C(Cl)C1,O,850

**O=Cc1cc(F)co1**

ion formed,atom,proton affinity (kJ/mol)
[OH+]=Cc1cc(F)co1,O,823

**OC12CCCCC1CCCS2**

ion formed,atom,proton affinity (kJ/mol)
OC12CCCCC1CCC[SH+]2,S,872

**COCC(OC(C)=O)OC(C)=O**

ion formed,atom,proton affinity (kJ/mol)
COCC(OC(C)=O)OC(C)=[OH+],O,877

**C[Si](C)(C)C1NC(=O)C1[SiH3]**

ion formed,atom,proton affinity (kJ/mol)
C[Si](C)(C)C1NC(=[OH+])C1[SiH3],O,895